Geometry, computed (gas phase, Å, at the energy minimum)

35
C11H22O2
C 1.763 0.749 1.721
C -2.407 -0.981 -1.782
H -2.395 -1.553 -2.707
H -2.712 1.102 -0.210
C 0.930 -1.586 1.472
H -1.574 -0.091 1.523
H -1.440 -1.866 -0.040
C -0.762 0.187 -0.409
H -0.747 1.439 1.318
H -0.372 -1.697 -1.423
H -0.147 0.824 3.690
H 1.003 -0.483 3.980
H -0.044 1.493 -2.728
H 2.185 1.081 -3.749
H -3.337 -1.199 -1.245
C 0.158 -0.172 3.364
H 1.228 -1.625 0.425
C 0.595 0.688 -2.360
H 2.122 0.756 0.696
O -2.372 0.398 -2.125
O 0.496 0.574 -0.949
H 2.676 0.154 -2.324
H 2.569 0.411 2.376
C 2.045 0.969 -2.675
C -1.189 -1.226 -0.882
H 2.367 1.886 -2.186
H 1.770 -1.931 2.076
H 1.511 1.773 2.001
C -1.909 1.047 -0.957
C 0.549 -0.167 1.884
C -0.671 0.367 1.106
H -1.589 2.055 -1.211
H -0.669 -0.859 3.551
H 0.104 -2.283 1.626
H 0.266 -0.233 -2.848

Structure: CCO[C@]1(CC(C)(C)C)CCOC1

36
C11H20F2N2O
H 1.673 2.009 2.265
H -3.429 -2.495 -1.047
C 0.435 0.344 1.762
H -1.627 -2.793 0.670
H 1.744 -0.105 3.503
H 1.739 0.711 -2.543
C -2.745 -1.684 -0.803
H -1.499 -0.642 1.911
H -0.051 2.374 2.161
C 0.762 1.807 1.698
H -1.461 0.681 0.736
N 0.966 2.200 0.302
H 0.397 -1.311 3.245
H 1.177 -1.613 -1.849
H 0.180 0.860 -3.357
C 0.397 -0.926 -2.179
H 1.181 4.227 0.654
C 0.661 3.524 0.005
C 0.960 0.159 -3.066
H 0.516 1.558 -0.346
C 1.030 -0.543 2.820
H -0.980 -2.919 -0.955
N 0.824 -1.690 0.554
H 0.676 -2.563 1.040
C -0.883 -0.137 1.165
H 2.459 -0.387 1.108
O -0.181 -0.291 -1.044
F 0.970 3.783 -1.286
H -3.239 -1.034 -0.080
H -2.568 -1.100 -1.704
C -1.438 -2.227 -0.246
F -0.687 3.818 0.118
C 1.459 -0.692 1.383
H 1.388 -0.277 -3.968
H -0.370 -1.499 -2.710
C -0.439 -1.128 0.081

Structure: CCO[C@]1(CC)C[C@@]2(CNC(F)F)C[C@H]2N1

59
C18H36N2O2S
H -2.304 -1.643 1.309
H 1.506 5.259 -2.003
H -0.142 -2.607 -2.516
H -2.196 2.428 -2.882
H 0.592 -2.369 1.553
C -1.966 -5.509 -0.105
H 1.436 -1.258 0.480
C -1.824 -0.874 0.703
H 0.041 5.070 -1.022
H 0.057 1.780 -2.251
H 0.806 -1.260 -1.936
H -3.356 0.375 -0.184
H -1.145 -6.095 0.305
H 1.745 2.027 3.868
H -0.095 3.577 0.879
H 1.513 3.642 1.601
H 1.446 -4.213 -1.389
N -1.516 -1.458 -0.608
C -2.631 0.406 0.630
H 2.594 0.457 -0.059
H 2.282 -3.180 -2.553
C 1.125 4.953 -1.032
H -0.823 -4.647 -1.708
H -1.173 3.239 -0.829
C 2.511 1.845 3.116
H -2.599 0.889 -2.139
H -2.249 -3.700 -1.252
C 1.926 1.097 1.924
H -2.599 -5.184 0.718
H -2.552 -6.147 -0.765
S 1.600 3.235 -0.777
C 1.731 -3.186 -1.613
C -0.458 -0.476 1.271
H -3.197 0.531 1.553
H -1.304 -0.720 -1.273
C 0.453 -1.610 0.785
C 0.509 -2.285 -1.701
H 2.410 -2.857 -0.827
O -0.629 1.138 -2.476
C -0.302 -2.247 -0.411
H -1.719 2.220 1.341
H 0.238 0.745 -0.356
H -2.869 2.859 -0.647
H 3.512 1.800 0.611
H 2.950 2.799 2.824
H 1.565 5.587 -0.265
H 1.606 0.124 2.292
C 0.866 3.069 0.941
C -1.607 1.557 0.480
H -0.481 -0.376 2.358
H 3.307 1.250 3.562
C -1.436 -4.315 -0.864
C -1.881 1.709 -2.120
C -1.879 2.409 -0.769
C 3.005 0.870 0.862
H 3.750 0.169 1.241
C -0.197 0.907 0.635
O -0.653 -3.552 0.040
N 0.694 1.749 1.449

Structure: CCO[C@]1(CC)C[C@H]2[C@H](N(CSC)C(C)C)[C@@H](CCO)C[C@H]2N1

59
C18H36N2O2S
H -0.114 -2.490 1.758
H 0.301 -2.865 -2.095
C 2.496 1.745 3.578
C -1.185 -0.008 -0.228
H -2.544 2.441 0.165
C -1.728 -2.472 -0.757
H 3.992 1.236 0.743
H -2.148 0.053 0.287
H -2.666 1.615 -2.768
C -0.349 0.889 -2.403
H -1.580 3.167 -1.125
C -0.777 -1.485 -0.098
C -3.927 0.625 -1.392
C -1.068 -3.804 -1.068
O 1.955 1.808 2.266
H 3.531 -1.804 0.799
C 3.854 -0.875 0.327
H 0.368 1.543 -1.906
H -0.751 1.438 -3.254
H -2.106 -2.047 -1.690
H 1.958 3.792 3.949
C -0.017 -0.310 1.891
H 1.441 1.937 -0.134
H -2.590 -2.636 -0.103
H 4.926 -0.967 0.155
C -2.626 1.352 -1.709
H -0.698 -0.452 -5.102
C 3.570 0.340 1.203
H 3.575 1.923 3.549
C 2.098 0.635 1.470
H 1.743 -1.344 1.723
H 0.222 -1.597 -0.532
H -4.028 0.406 -0.329
H 2.226 2.834 5.410
H -0.562 -4.191 -0.177
C -0.185 0.711 0.715
H -0.225 -2.092 -4.591
C -0.574 -1.120 -4.252
S 0.649 -0.461 -3.105
H -4.773 1.252 -1.674
C 1.256 0.928 0.232
C 1.815 2.813 4.402
H -3.987 -0.312 -1.944
H -3.340 3.317 -1.141
H 4.071 0.210 2.163
H 3.372 -0.806 -0.647
H 2.320 0.753 3.998
H -0.484 0.066 2.800
H -1.814 -4.539 -1.368
N -1.458 0.465 -1.583
C -2.512 2.647 -0.906
C -0.674 -1.616 1.422
H 0.745 2.617 4.465
N 1.425 -0.472 2.126
H -1.682 -1.702 1.833
H 1.525 0.215 -0.547
H -0.589 1.655 1.076
O -0.153 -3.713 -2.151
H -1.519 -1.250 -3.729

Structure: CCO[C@]1(CC)C[C@H]2[C@@H](N(CSC)C(C)C)[C@H](CCO)C[C@H]2N1